# Geometry and vibrations (computed, gas phase, Å, at the energy minimum)

## OC[C@H](O)c1ccc(F)cc1, C8H9FO2

20
OC[C@H](O)c1ccc(F)cc1
O 3.28 -0.25 1.37
C 2.12 -0.54 0.63
C 1.07 0.55 0.80
O 0.80 0.58 2.19
C -0.15 0.26 -0.03
C -1.11 -0.65 0.41
C -2.22 -0.95 -0.38
C -2.34 -0.33 -1.60
F -3.41 -0.62 -2.37
C -1.42 0.58 -2.07
C -0.32 0.87 -1.27
H 3.00 -0.07 2.27
H 2.40 -0.62 -0.41
H 1.67 -1.49 0.94
H 1.51 1.50 0.48
H 0.21 1.32 2.37
H -0.99 -1.12 1.38
H -2.97 -1.65 -0.05
H -1.56 1.05 -3.04
H 0.42 1.59 -1.62

Vibrational wavenumbers, cm⁻¹: 39, 77, 117, 196, 216, 280, 308, 327, 406, 420, 423, 431, 524, 545, 578, 644, 735, 802, 834, 851, 864, 909, 959, 983, 1034, 1052, 1080, 1104, 1118, 1175, 1195, 1230, 1266, 1287, 1315, 1320, 1348, 1383, 1409, 1440, 1452, 1502, 1552, 1644, 1660, 3011, 3030, 3115, 3179, 3198, 3218, 3218, 3823, 3846
Zero-point energy: 417 kJ/mol
Entropy at 298.15 K (vibrations below 60 cm^-1 counted as 60): 414.1 J/(mol K)
Rotational constants (GHz): 3.090, 0.524, 0.497

## O=C(CS)CCCO, C5H10O2S

18
O=C(CS)CCCO
O 0.83 -1.31 0.93
C -0.27 -1.00 0.50
C -1.48 -1.12 1.39
S -2.15 0.52 1.78
C -0.44 -0.48 -0.90
C 0.14 0.92 -1.13
C 1.55 1.10 -0.60
O 2.43 0.08 -1.04
H -1.22 -1.66 2.30
H -2.29 -1.64 0.87
H -1.07 0.96 2.44
H 0.08 -1.18 -1.55
H -1.50 -0.48 -1.18
H -0.51 1.67 -0.66
H 0.12 1.11 -2.20
H 1.96 2.04 -0.97
H 1.55 1.15 0.49
H 2.26 -0.68 -0.47

Vibrational wavenumbers, cm⁻¹: 36, 64, 131, 154, 198, 223, 256, 307, 400, 494, 544, 566, 619, 748, 768, 817, 839, 881, 957, 1014, 1052, 1089, 1110, 1140, 1201, 1210, 1245, 1281, 1313, 1344, 1394, 1418, 1434, 1462, 1482, 1493, 1515, 1746, 2699, 3025, 3049, 3058, 3075, 3093, 3103, 3115, 3153, 3769
Zero-point energy: 389 kJ/mol
Entropy at 298.15 K (vibrations below 60 cm^-1 counted as 60): 402.7 J/(mol K)
Rotational constants (GHz): 2.930, 0.981, 0.873

## C1C[C@H]2[C@H]3CC[C@H]3CN[C@H]2CCN1, C11H20N2

33
C1C[C@H]2[C@H]3CC[C@H]3CN[C@H]2CCN1
C -0.54 0.95 2.65
C 0.03 1.38 1.30
C -0.55 0.69 0.07
C 0.12 1.25 -1.19
C 1.59 0.89 -1.49
C 1.18 0.51 -2.93
C -0.31 0.59 -2.53
C -0.96 -0.75 -2.28
N -0.25 -1.42 -1.20
C -0.56 -0.86 0.12
C 0.39 -1.51 1.13
C -0.08 -1.46 2.58
N 0.20 -0.18 3.21
H -0.44 1.77 3.35
H -1.61 0.73 2.54
H 1.12 1.26 1.33
H -0.16 2.45 1.17
H -1.60 1.00 0.00
H -0.03 2.33 -1.21
H 1.95 0.04 -0.93
H 2.31 1.71 -1.40
H 1.46 1.27 -3.67
H 1.52 -0.47 -3.28
H -0.94 1.21 -3.17
H -0.90 -1.37 -3.18
H -2.03 -0.61 -2.05
H -0.46 -2.40 -1.20
H -1.58 -1.16 0.42
H 0.46 -2.57 0.85
H 1.40 -1.10 1.04
H 0.45 -2.22 3.15
H -1.15 -1.71 2.60
H -0.02 -0.25 4.20

Vibrational wavenumbers, cm⁻¹: 54, 102, 146, 217, 219, 260, 277, 304, 345, 365, 402, 420, 464, 487, 535, 569, 650, 698, 739, 765, 788, 831, 845, 866, 881, 898, 917, 955, 964, 991, 996, 1024, 1035, 1044, 1076, 1086, 1099, 1121, 1128, 1140, 1174, 1182, 1197, 1214, 1225, 1233, 1253, 1256, 1267, 1271, 1276, 1300, 1311, 1332, 1337, 1349, 1360, 1368, 1372, 1390, 1394, 1414, 1415, 1434, 1470, 1472, 1483, 1492, 1494, 1496, 1504, 1508, 1510, 2904, 2923, 2928, 2932, 2996, 3026, 3028, 3045, 3059, 3066, 3069, 3074, 3074, 3075, 3080, 3093, 3114, 3140, 3534, 3535
Zero-point energy: 802 kJ/mol
Entropy at 298.15 K (vibrations below 60 cm^-1 counted as 60): 428.3 J/(mol K)
Rotational constants (GHz): 1.587, 0.582, 0.509

## C1C[C@H]2[C@H]3CC[C@@H]3CN[C@@H]2CCN1, C11H20N2

33
C1C[C@H]2[C@H]3CC[C@@H]3CN[C@@H]2CCN1
C -0.05 -2.68 -0.70
C -0.14 -1.23 -1.15
C 0.55 -0.23 -0.22
C 0.61 1.18 -0.80
C 0.57 1.66 -2.27
C -0.25 2.88 -1.75
C -0.66 1.98 -0.56
C -0.81 2.33 0.91
N -0.21 1.26 1.73
C -0.25 -0.08 1.12
C 0.17 -1.08 2.19
C 0.41 -2.50 1.68
N -0.55 -2.90 0.65
H -0.65 -3.29 -1.38
H 0.99 -3.01 -0.80
H -1.19 -0.95 -1.26
H 0.32 -1.16 -2.14
H 1.56 -0.58 0.00
H 1.42 1.73 -0.31
H -0.06 1.02 -2.88
H 1.51 1.84 -2.78
H -1.02 3.29 -2.39
H 0.42 3.68 -1.42
H -1.52 1.37 -0.89
H -1.85 2.46 1.20
H -0.29 3.26 1.14
H 0.75 1.49 1.95
H -1.30 -0.27 0.88
H -0.60 -1.08 2.97
H 1.09 -0.72 2.66
H 0.33 -3.18 2.52
H 1.44 -2.59 1.30
H -0.75 -3.89 0.76

Vibrational wavenumbers, cm⁻¹: 85, 101, 163, 200, 215, 226, 280, 305, 360, 370, 403, 426, 449, 507, 522, 554, 624, 689, 736, 765, 793, 799, 842, 852, 893, 913, 922, 928, 946, 962, 1018, 1025, 1039, 1053, 1070, 1076, 1125, 1132, 1145, 1154, 1168, 1178, 1189, 1208, 1216, 1230, 1238, 1250, 1259, 1268, 1293, 1305, 1319, 1326, 1345, 1351, 1362, 1375, 1382, 1391, 1398, 1404, 1413, 1432, 1482, 1485, 1486, 1489, 1493, 1502, 1503, 1510, 1511, 2932, 2962, 2994, 3012, 3018, 3019, 3028, 3033, 3042, 3057, 3062, 3066, 3072, 3074, 3079, 3092, 3116, 3128, 3519, 3556
Zero-point energy: 803 kJ/mol
Entropy at 298.15 K (vibrations below 60 cm^-1 counted as 60): 426.9 J/(mol K)
Rotational constants (GHz): 1.433, 0.614, 0.473

## C1C[C@H]2[C@@H]3CC[C@H]3CN[C@H]2CCN1, C11H20N2

33
C1C[C@H]2[C@@H]3CC[C@H]3CN[C@H]2CCN1
C 1.31 0.41 -2.53
C 1.07 -0.51 -1.34
C -0.13 -0.15 -0.47
C -0.57 -1.32 0.38
C -1.54 -2.47 0.04
C -2.02 -2.38 1.52
C -1.53 -0.92 1.50
C -0.79 -0.12 2.56
N 0.30 0.64 1.93
C 0.05 1.04 0.54
C 1.13 2.04 0.16
C 1.12 2.52 -1.29
N 1.93 1.67 -2.16
H 0.34 0.56 -3.04
H 1.97 -0.08 -3.23
H 1.98 -0.57 -0.73
H 0.89 -1.52 -1.73
H -0.96 0.11 -1.14
H 0.31 -1.77 0.86
H -2.33 -2.14 -0.63
H -1.13 -3.42 -0.31
H -3.07 -2.58 1.74
H -1.39 -3.00 2.17
H -2.32 -0.31 1.06
H -1.45 0.57 3.08
H -0.35 -0.78 3.32
H 1.16 0.11 1.97
H -0.90 1.58 0.56
H 1.02 2.90 0.83
H 2.12 1.62 0.36
H 0.08 2.60 -1.65
H 1.55 3.52 -1.33
H 2.16 2.18 -3.00

Vibrational wavenumbers, cm⁻¹: 64, 114, 174, 185, 210, 239, 257, 315, 344, 374, 390, 403, 455, 504, 532, 561, 573, 666, 712, 757, 802, 816, 835, 872, 884, 910, 923, 951, 960, 982, 1002, 1027, 1043, 1054, 1075, 1092, 1112, 1132, 1147, 1157, 1165, 1181, 1194, 1208, 1216, 1222, 1231, 1242, 1259, 1266, 1286, 1289, 1310, 1332, 1341, 1352, 1358, 1366, 1369, 1387, 1395, 1404, 1422, 1434, 1474, 1487, 1488, 1491, 1495, 1502, 1507, 1509, 1509, 2924, 2930, 2986, 2998, 3015, 3017, 3025, 3032, 3039, 3057, 3058, 3062, 3070, 3080, 3081, 3094, 3116, 3128, 3520, 3536
Zero-point energy: 802 kJ/mol
Entropy at 298.15 K (vibrations below 60 cm^-1 counted as 60): 429.9 J/(mol K)
Rotational constants (GHz): 1.518, 0.570, 0.447

## C=CC[C@@H]1C=C[C@H](C(N)=O)C=C1, C10H13NO

25
C=CC[C@@H]1C=C[C@H](C(N)=O)C=C1
C -0.47 2.79 -0.18
C -0.66 1.80 0.69
C -1.87 0.93 0.74
C -1.58 -0.55 0.40
C -0.60 -1.16 1.35
C 0.58 -1.67 0.99
C 1.07 -1.70 -0.43
C 2.39 -0.92 -0.49
N 2.27 0.40 -0.75
O 3.46 -1.46 -0.28
C 0.04 -1.20 -1.40
C -1.13 -0.69 -1.03
H -1.22 3.03 -0.92
H 0.42 3.39 -0.17
H 0.12 1.58 1.42
H -2.63 1.31 0.05
H -2.31 0.96 1.75
H -2.54 -1.08 0.51
H -0.88 -1.16 2.40
H 1.25 -2.08 1.74
H 1.36 -2.72 -0.68
H 1.36 0.84 -0.80
H 3.09 0.97 -0.68
H 0.29 -1.26 -2.45
H -1.82 -0.34 -1.79

Vibrational wavenumbers, cm⁻¹: 46, 69, 82, 91, 146, 187, 246, 276, 335, 356, 379, 417, 451, 511, 575, 583, 598, 602, 684, 739, 765, 776, 838, 897, 907, 934, 940, 948, 989, 1002, 1004, 1017, 1032, 1065, 1090, 1108, 1155, 1188, 1218, 1240, 1261, 1267, 1324, 1352, 1360, 1371, 1383, 1417, 1444, 1460, 1489, 1627, 1684, 1691, 1728, 1764, 2999, 3028, 3051, 3077, 3137, 3148, 3150, 3153, 3173, 3180, 3229, 3575, 3718
Zero-point energy: 555 kJ/mol
Entropy at 298.15 K (vibrations below 60 cm^-1 counted as 60): 446.5 J/(mol K)
Rotational constants (GHz): 1.428, 0.746, 0.616